Reaction enthalpies from bond strengths, computed (gas phase, 298.15 K, bond dissociation enthalpies in kJ/mol, ±2 kJ/mol)

CCP(C)c1nnsn1 + chloromethane, CCl -> CCP(C)C + Clc1nnsn1: ΔH 17 kJ/mol
  broken: P-C in CCP(C)c1nnsn1 383, C-Cl in chloromethane, CCl 350
  formed: P-C in CCP(C)C 310, C-Cl in Clc1nnsn1 406